Geometry of O=C(O)COCC(=O)O, C4H6O5, calculated (gas phase, Å, at the energy minimum)

Rotational constants (GHz): 3.404, 0.851, 0.806

15
O=C(O)COCC(=O)O
O 1.7239 0.1134 1.6674
C 0.5452 0.1556 1.8909
O -0.0110 -0.2905 3.0334
C -0.5246 0.6867 0.9616
O 0.0027 1.2754 -0.1938
C 0.5267 0.3683 -1.1224
C -0.5458 -0.4115 -1.8518
O -1.7245 -0.3810 -1.6261
O 0.0080 -1.1802 -2.8090
H 0.7114 -0.6253 3.5794
H -1.0797 1.4584 1.4907
H -1.2252 -0.1199 0.7346
H 1.0838 0.9461 -1.8568
H 1.2250 -0.3371 -0.6662
H -0.7161 -1.6584 -3.2321